# Electron affinities of radicals, calculated (isolated molecules, 298.15 K, machine-learned potential, ±0.5 kcal/mol)

radical: anion, electron affinity (kcal/mol)
COC(=O)[C](C)CF: COC(=O)[C-](C)CF, 44.6
COC(=O)[C](C)CN(C)C: COC(=O)[C-](C)CN(C)C, 36.7
COC(=O)[C](C)CS(C)(=O)=O: COC(=O)[C-](C)CS(C)(=O)=O, 53.9
COC(=O)C(C)[CH]S(C)(=O)=O: COC(=O)C(C)[CH-]S(C)(=O)=O, 52.7
[CH2]S(=O)(=O)CC(C)C(=O)OC: [CH2-]S(=O)(=O)CC(C)C(=O)OC, 53.5
COC(=O)[C](C)CSC: COC(=O)[C-](C)CSC, 40.4